## Reaction energies, computed (isolated molecules, 298.15 K, ±0.03 eV)

| reaction | reaction enthalpy (eV) | ΔG (eV) |
| --- | --- | --- |
| CC(C)c1nc(S(C)(=O)=O)oc1Cl + hydrogen chloride (Cl) -> CC(C)c1coc(S(C)(=O)=O)n1 + chlorine (ClCl) | 1.091 | 1.076 |
| CC(C)(Cl)c1coc(S(C)(=O)=O)n1 + hydrogen chloride (Cl) -> CC(C)c1coc(S(C)(=O)=O)n1 + chlorine (ClCl) | 1.349 | 1.306 |
| ethane (CC) + CCc1coc(S(C)(=O)=O)n1 -> CC(C)c1coc(S(C)(=O)=O)n1 + methane (C) | -0.191 | -0.134 |
| CC(CCl)c1coc(S(C)(=O)=O)n1 + hydrogen chloride (Cl) -> CC(C)c1coc(S(C)(=O)=O)n1 + chlorine (ClCl) | 1.221 | 1.195 |
| CC(C)c1nc(S(C)(=O)=O)oc1[N+](=O)[O-] + water (O) -> CC(C)c1coc(S(C)(=O)=O)n1 + nitric acid (O[N+](=O)[O-]) | 0.899 | 0.844 |